**Electron affinities of radicals (computed, gas phase, 298.15 K, ±0.5 kcal/mol)**

radical,anion,electron affinity (kcal/mol)
N#C[CH]CC(=S)OCB(O)O,N#C[CH-]CC(=S)OCB(O)O,54.5
N#CCCC(=S)OCB([O])O,N#CCCC(=S)OCB([O-])O,92.6